Computed conformers (isolated molecules, atoms numbered as in the SMILES, hydrogens last, from a machine-learned potential, ±0.4 kJ/mol)

CC[C@](CCO)(C(=O)O[C@@H]1S[C@H]1C(C)(C)C)c1nccc(N)n1

conformer,shape,ΔE (kJ/mol)
1,C1-C2-C3-C4 66°; C2-C3-C4-C5 171°; C3-C4-C5-O6 89°; C4-C5-O6-H33 -45°; C2-C3-C7-O8 131°; hydrogen bond O6-H···O8 1.87 Å,0.00
2,C1-C2-C3-C4 -85°; C2-C3-C4-C5 42°; C3-C4-C5-O6 71°; C4-C5-O6-H33 -9°; C2-C3-C7-O8 15°; hydrogen bond O6-H···N18 1.85 Å,1.36
3,C1-C2-C3-C4 63°; C2-C3-C4-C5 166°; C3-C4-C5-O6 176°; C4-C5-O6-H33 -69°; C2-C3-C7-O8 124°,5.26
4,C1-C2-C3-C4 -60°; C2-C3-C4-C5 -55°; C3-C4-C5-O6 -67°; C4-C5-O6-H33 95°; C2-C3-C7-O8 -168°,6.52
5,C1-C2-C3-C4 68°; C2-C3-C4-C5 -180°; C3-C4-C5-O6 -80°; C4-C5-O6-H33 80°; C2-C3-C7-O8 -70°; hydrogen bond O6-H···N23 2.10 Å,8.36

CC[C@](CCO)(C(=O)O[C@@H]1S[C@@H]1C(C)(C)C)c1nccc(N)n1

conformer,shape,ΔE (kJ/mol)
1,C1-C2-C3-C4 -55°; C2-C3-C4-C5 -58°; C3-C4-C5-O6 -67°; C4-C5-O6-H33 163°; C2-C3-C7-O8 3°,0.00
2,C1-C2-C3-C4 -62°; C2-C3-C4-C5 -172°; C3-C4-C5-O6 -171°; C4-C5-O6-H33 65°; C2-C3-C7-O8 18°,2.98
3,C1-C2-C3-C4 53°; C2-C3-C4-C5 47°; C3-C4-C5-O6 173°; C4-C5-O6-H33 -68°; C2-C3-C7-O8 5°,8.48
4,C1-C2-C3-C4 57°; C2-C3-C4-C5 54°; C3-C4-C5-O6 176°; C4-C5-O6-H33 -180°; C2-C3-C7-O8 -37°,10.02
5,C1-C2-C3-C4 -64°; C2-C3-C4-C5 -59°; C3-C4-C5-O6 79°; C4-C5-O6-H33 65°; C2-C3-C7-O8 9°,18.54

ON[C@]1(C(F)F)C[C@H](Oc2ccccc2)CN1

conformer,shape,ΔE (kJ/mol)
1,H18-O1-N2-C3 131°; O1-N2-C3-C4 -66°; N2-C3-C4-F5 -179°; C7-C8-O9-C10 75°; C8-O9-C10-C11 -178°,0.00
2,H18-O1-N2-C3 126°; O1-N2-C3-C4 -69°; N2-C3-C4-F5 -168°; C7-C8-O9-C10 167°; C8-O9-C10-C11 -1°,1.02
3,H18-O1-N2-C3 -44°; O1-N2-C3-C4 -72°; N2-C3-C4-F5 82°; C7-C8-O9-C10 169°; C8-O9-C10-C11 -3°; hydrogen bond O1-H···N17 2.18 Å,5.55
4,H18-O1-N2-C3 -112°; O1-N2-C3-C4 87°; N2-C3-C4-F5 -61°; C7-C8-O9-C10 169°; C8-O9-C10-C11 3°,6.64
5,H18-O1-N2-C3 123°; O1-N2-C3-C4 61°; N2-C3-C4-F5 -76°; C7-C8-O9-C10 76°; C8-O9-C10-C11 176°,10.18

ON[C@]1(C(F)F)C[C@@H](Oc2ccccc2)CN1

conformer,shape,ΔE (kJ/mol)
1,H18-O1-N2-C3 -91°; O1-N2-C3-C4 -50°; N2-C3-C4-F5 -63°; C7-C8-O9-C10 -72°; C8-O9-C10-C11 -6°,0.00
2,H18-O1-N2-C3 47°; O1-N2-C3-C4 -175°; N2-C3-C4-F5 178°; C7-C8-O9-C10 -76°; C8-O9-C10-C11 -2°; hydrogen bond O1-H···N17 2.15 Å,2.66
3,H18-O1-N2-C3 -39°; O1-N2-C3-C4 -73°; N2-C3-C4-F5 -71°; C7-C8-O9-C10 -74°; C8-O9-C10-C11 -3°; hydrogen bond O1-H···N17 2.05 Å,4.02
4,H18-O1-N2-C3 47°; O1-N2-C3-C4 -175°; N2-C3-C4-F5 179°; C7-C8-O9-C10 -171°; C8-O9-C10-C11 6°; hydrogen bond O1-H···N17 2.15 Å,5.31
5,H18-O1-N2-C3 -129°; O1-N2-C3-C4 -57°; N2-C3-C4-F5 -53°; C7-C8-O9-C10 -169°; C8-O9-C10-C11 177°,6.59